## Calculated electron affinities of radicals (isolated molecules, 298.15 K, ±0.6 kcal/mol)

| radical | anion | electron affinity (kcal/mol) |
| --- | --- | --- |
| COC(=O)N1CCO[C](C(N)=O)C1 | COC(=O)N1CCO[C-](C(N)=O)C1 | 35.0 |
| COC(=O)N1CCOC(C([NH])=O)C1 | COC(=O)N1CCOC(C([NH-])=O)C1 | 72.5 |
| CC(C)(C)C(C)(C)CC[NH] | CC(C)(C)C(C)(C)CC[NH-] | 19.2 |
| [CH2]C(=O)NCCC(CCN)C(C)(C)C | [CH2-]C(=O)NCCC(CCN)C(C)(C)C | 37.9 |
| CC(=O)[N]CCC(CCN)C(C)(C)C | CC(=O)[N-]CCC(CCN)C(C)(C)C | 68.2 |